## Deprotonation enthalpies of NCC(=O)c1nnns1 (computed, gas phase, 298.15 K, machine-learned potential, ±0.5 kcal/mol)

ion formed: atom, deprotonation enthalpy (kcal/mol)
- N[CH-]C(=O)c1nnns1: C, 336.2
- [NH-]CC(=O)c1nnns1: N, 367.6